Calculated reaction enthalpies from bond strengths (isolated molecules, 298.15 K, bond dissociation enthalpies in kJ/mol, ±2 kJ/mol)

C=CC1CCC(CF)C1=O + methane, C → propene, C=CC + O=C1CCCC1CF; broken C-C in C=CC1CCC(CF)C1=O 385.0, C-H in methane, C 438.0; formed C-C in propene, C=CC 423.0, C-H in O=C1CCCC1CF 383.8; ΔH 823.0 - 806.8 = 16.2 kJ/mol

C=CC1CCC(c2ccncc2)C1=O + chloromethane, CCl → propene, C=CC + O=C1C(Cl)CCC1c1ccncc1; broken C-C in C=CC1CCC(c2ccncc2)C1=O 385.3, C-Cl in chloromethane, CCl 349.7; formed C-C in propene, C=CC 423.0, C-Cl in O=C1C(Cl)CCC1c1ccncc1 310.5; ΔH 735.0 - 733.5 = 1.5 kJ/mol

C=CCC1CCC([SiH3])C1=O + hydrogen chloride, Cl → O=C1C([SiH3])CCC1Cl + propene, C=CC; broken C-C in C=CCC1CCC([SiH3])C1=O 282.9, Cl-H in hydrogen chloride, Cl 431.1; formed C-Cl in O=C1C([SiH3])CCC1Cl 311.6, C-H in propene, C=CC 365.6; ΔH 714.0 - 677.2 = 36.8 kJ/mol